Calculated vibrations (isolated molecules, harmonic):

CN[C@H]1C[C@@H](B(O)OC(F)F)[C@H](C(F)F)N1, C7H13BF4N2O2

Vibrational wavenumbers, cm⁻¹: 11, 20, 38, 44, 60, 94, 102, 123, 134, 189, 216, 233, 238, 278, 304, 383, 442, 458, 502, 520, 534, 561, 568, 608, 653, 664, 677, 740, 777, 799, 874, 909, 929, 966, 1010, 1020, 1030, 1055, 1070, 1110, 1124, 1133, 1151, 1153, 1158, 1173, 1180, 1190, 1228, 1264, 1280, 1313, 1329, 1338, 1372, 1376, 1389, 1406, 1410, 1418, 1425, 1453, 1457, 1490, 1494, 1501, 1509, 1534, 3015, 3029, 3046, 3059, 3062, 3083, 3120, 3122, 3125, 3155, 3508, 3518, 3893
Zero-point energy: 142.8 kcal/mol
Entropy at 298.15 K (vibrations below 60 cm^-1 counted as 60): 548.0 J/(mol K)
Rotational constants (GHz): 0.611, 0.338, 0.262

CN[C@H]1C[C@H](C#CCl)[C@H]2C[C@H]21, C9H12ClN

Vibrational wavenumbers, cm⁻¹: 39, 73, 93, 150, 184, 225, 247, 273, 302, 363, 382, 419, 511, 541, 600, 632, 733, 768, 813, 842, 881, 920, 942, 985, 1001, 1022, 1035, 1057, 1080, 1114, 1121, 1127, 1155, 1167, 1189, 1207, 1230, 1275, 1298, 1328, 1338, 1364, 1379, 1401, 1458, 1488, 1496, 1502, 1511, 1528, 2289, 2985, 3036, 3052, 3064, 3076, 3123, 3134, 3137, 3188, 3197, 3228, 3504
Zero-point energy: 121.2 kcal/mol
Entropy at 298.15 K (vibrations below 60 cm^-1 counted as 60): 434.7 J/(mol K)
Rotational constants (GHz): 1.759, 0.436, 0.391

CN[C@H]1C[C@@H](C#CCl)[C@H]2C[C@H]21, C9H12ClN

Vibrational wavenumbers, cm⁻¹: 44, 61, 94, 147, 183, 216, 251, 263, 305, 349, 380, 446, 501, 536, 589, 611, 718, 763, 816, 839, 861, 939, 958, 996, 1003, 1022, 1030, 1056, 1093, 1116, 1123, 1130, 1156, 1168, 1191, 1205, 1240, 1284, 1310, 1332, 1345, 1361, 1382, 1400, 1457, 1490, 1497, 1502, 1514, 1528, 2290, 2988, 3025, 3041, 3064, 3076, 3123, 3129, 3138, 3185, 3194, 3229, 3504
Zero-point energy: 121.2 kcal/mol
Entropy at 298.15 K (vibrations below 60 cm^-1 counted as 60): 436.3 J/(mol K)
Rotational constants (GHz): 2.662, 0.368, 0.352

CN[C@H]1C[C@H](C#CSC)c2[nH]ncc2[C@H](OC(F)(F)F)C1, C13H16F3N3OS

Vibrational wavenumbers, cm⁻¹: 18, 22, 27, 42, 55, 61, 75, 95, 127, 145, 163, 169, 190, 210, 226, 257, 260, 282, 308, 312, 381, 396, 416, 432, 451, 462, 480, 517, 532, 578, 608, 616, 634, 667, 699, 700, 708, 729, 739, 766, 830, 842, 885, 892, 936, 961, 975, 978, 989, 1002, 1059, 1072, 1081, 1110, 1122, 1138, 1141, 1164, 1167, 1175, 1191, 1230, 1248, 1250, 1269, 1285, 1310, 1323, 1338, 1346, 1356, 1360, 1374, 1387, 1400, 1416, 1417, 1457, 1463, 1472, 1484, 1489, 1490, 1502, 1510, 1530, 1541, 1630, 2237, 2929, 2976, 3031, 3045, 3055, 3059, 3080, 3080, 3099, 3103, 3129, 3158, 3164, 3266, 3517, 3652
Zero-point energy: 181.2 kcal/mol
Entropy at 298.15 K (vibrations below 60 cm^-1 counted as 60): 628.9 J/(mol K)
Rotational constants (GHz): 0.534, 0.134, 0.115

CN[C@H]1C[C@@H](C#CSC)c2[nH]ncc2[C@@H](OC(F)(F)F)C1, C13H16F3N3OS

Vibrational wavenumbers, cm⁻¹: 16, 19, 23, 39, 56, 59, 67, 98, 124, 140, 158, 162, 187, 208, 218, 225, 260, 268, 293, 318, 353, 396, 406, 423, 451, 457, 472, 516, 546, 565, 584, 620, 639, 654, 674, 698, 701, 726, 734, 764, 789, 884, 885, 922, 933, 962, 978, 985, 1002, 1030, 1068, 1078, 1087, 1108, 1115, 1136, 1146, 1167, 1174, 1181, 1188, 1220, 1246, 1258, 1272, 1283, 1309, 1322, 1327, 1337, 1349, 1356, 1356, 1394, 1403, 1413, 1421, 1458, 1464, 1473, 1481, 1490, 1494, 1500, 1514, 1530, 1541, 1630, 2238, 2889, 2971, 3002, 3041, 3044, 3059, 3060, 3089, 3101, 3115, 3132, 3158, 3164, 3267, 3537, 3654
Zero-point energy: 180.8 kcal/mol
Entropy at 298.15 K (vibrations below 60 cm^-1 counted as 60): 634.8 J/(mol K)
Rotational constants (GHz): 0.445, 0.137, 0.111